Calculated bond strengths (gas phase, 298.15 K, ±0.02 eV)

CCc1cc(N)no1:

bond,radicals formed,bond dissociation enthalpy (eV)
C-C,[CH3] + [CH2]c1cc(N)no1,3.369
C-H,C[CH]c1cc(N)no1 + [H],3.767
N-H,CCc1cc([NH])no1 + [H],4.070
C-H,[CH2]Cc1cc(N)no1 + [H],4.436
C-N,CCc1c[c]no1 + [NH2],4.740
C-C,[CH2]C + Nc1c[c]on1,4.796
C-H,CCc1[c]c(N)no1 + [H],5.246

CSC(NO)c1cn[nH]c1:

bond,radicals formed,bond dissociation enthalpy (eV)
C-N,CS[CH]c1cn[nH]c1 + [NH]O,2.537
N-O,CSC([NH])c1cn[nH]c1 + [OH],2.668
C-S,C[S] + ON[CH]c1cn[nH]c1,2.677
C-S,[CH3] + ONC([S])c1cn[nH]c1,3.222
O-H,CSC(N[O])c1cn[nH]c1 + [H],3.264
N-H,CSC([N]O)c1cn[nH]c1 + [H],3.601
C-H,CS[C](NO)c1cn[nH]c1 + [H],3.645
C-H,[CH2]SC(NO)c1cn[nH]c1 + [H],4.121
C-C,CS[CH]NO + [c]1cn[nH]c1,4.442
N-H,CSC(NO)C1=C[N]N=C1 + [H],4.609
C-H,CSC(NO)c1[c]n[nH]c1 + [H],5.104
C-H,CSC(NO)c1[c][nH]nc1 + [H],5.194

CC(C)CNc1cccc(-c2ccccc2)c1:

bond,radicals formed,bond dissociation enthalpy (eV)
C-N,[CH2]C(C)C + [NH]c1cccc(-c2ccccc2)c1,3.209
C-C,C[CH]C + [CH2]Nc1cccc(-c2ccccc2)c1,3.452
N-H,CC(C)C[N]c1cccc(-c2ccccc2)c1 + [H],3.819
C-C,[CH3] + C[CH]CNc1cccc(-c2ccccc2)c1,3.859
C-H,CC(C)[CH]Nc1cccc(-c2ccccc2)c1 + [H],3.971
C-H,C[C](C)CNc1cccc(-c2ccccc2)c1 + [H],4.197
C-N,CC(C)C[NH] + [c]1cccc(-c2ccccc2)c1,4.358
C-H,[CH2]C(C)CNc1cccc(-c2ccccc2)c1 + [H],4.430
C-H,CC(C)CNc1[c]c(-c2ccccc2)ccc1 + [H],4.863
C-H,CC(C)CNc1cccc(-c2[c]cccc2)c1 + [H],4.869
C-H,CC(C)CNc1c[c]cc(-c2ccccc2)c1 + [H],4.869
C-H,CC(C)CNc1cccc(-c2c[c]ccc2)c1 + [H],4.874
C-H,CC(C)CNc1cccc(-c2cc[c]cc2)c1 + [H],4.894
C-H,CC(C)CNc1[c]ccc(-c2ccccc2)c1 + [H],4.912
C-H,CC(C)CNc1cc[c]c(-c2ccccc2)c1 + [H],4.926
C-C,CC(C)CNc1c[c]ccc1 + [c]1ccccc1,5.112

S=Cc1ccc(Cl)cc1:

bond,radicals formed,bond dissociation enthalpy (eV)
C-H,S=[C]c1ccc(Cl)cc1 + [H],4.003
C-Cl,S=Cc1cc[c]cc1 + [Cl],4.203
C-C,[CH]=S + Clc1cc[c]cc1,4.451
C-H,S=Cc1[c]cc(Cl)cc1 + [H],4.920
C-H,S=Cc1c[c]c(Cl)cc1 + [H],4.966